Effects of one substituent (calculated, isolated molecules, 298.15 K, from a machine-learned potential, ±0.5 kcal/mol)

Bond dissociation enthalpy

{"substituent": "diazomethyl", "molecule": "CS(=O)(=O)CCCC=[N+]=[N-]", "product": "[CH2]CS(C)(=O)=O + [CH2]C=[N+]=[N-]", "bond_dissociation_enthalpy_kcal_per_mol": 70.8}
{"substituent": "vinyl", "molecule": "C=CCCCS(C)(=O)=O", "product": "[CH2]C=C + [CH2]CS(C)(=O)=O", "bond_dissociation_enthalpy_kcal_per_mol": 74.3}
{"substituent": "propynyl", "molecule": "CC#CCCCS(C)(=O)=O", "product": "[CH2]C#CC + [CH2]CS(C)(=O)=O", "bond_dissociation_enthalpy_kcal_per_mol": 77.7}
{"substituent": "phenyl", "molecule": "CS(=O)(=O)CCCc1ccccc1", "product": "[CH2]CS(C)(=O)=O + [CH2]c1ccccc1", "bond_dissociation_enthalpy_kcal_per_mol": 77.7}
{"substituent": "ethynyl", "molecule": "C#CCCCS(C)(=O)=O", "product": "C#C[CH2] + [CH2]CS(C)(=O)=O", "bond_dissociation_enthalpy_kcal_per_mol": 77.9}
{"substituent": "dimethylamino", "molecule": "CN(C)CCCS(C)(=O)=O", "product": "[CH2]N(C)C + [CH2]CS(C)(=O)=O", "bond_dissociation_enthalpy_kcal_per_mol": 81.4}
{"substituent": "methylthio", "molecule": "CSCCCS(C)(=O)=O", "product": "[CH2]SC + [CH2]CS(C)(=O)=O", "bond_dissociation_enthalpy_kcal_per_mol": 81.6}
{"substituent": "cyano", "molecule": "CS(=O)(=O)CCCC#N", "product": "[CH2]CS(C)(=O)=O + [CH2]C#N", "bond_dissociation_enthalpy_kcal_per_mol": 82.5}
{"substituent": "amino", "molecule": "CS(=O)(=O)CCCN", "product": "[CH2]CS(C)(=O)=O + [CH2]N", "bond_dissociation_enthalpy_kcal_per_mol": 82.7}
{"substituent": "formyl", "molecule": "CS(=O)(=O)CCCC=O", "product": "[CH2]CS(C)(=O)=O + [CH2]C=O", "bond_dissociation_enthalpy_kcal_per_mol": 83.1}
{"substituent": "mercapto", "molecule": "CS(=O)(=O)CCCS", "product": "[CH2]CS(C)(=O)=O + [CH2]S", "bond_dissociation_enthalpy_kcal_per_mol": 83.6}
{"substituent": "peroxycarboxy", "molecule": "CS(=O)(=O)CCCC(=O)OO", "product": "[CH2]CS(C)(=O)=O + [CH2]C(=O)OO", "bond_dissociation_enthalpy_kcal_per_mol": 85.1}
{"substituent": "azidocarbonyl", "molecule": "CS(=O)(=O)CCCC(=O)N=[N+]=[N-]", "product": "[CH2]CS(C)(=O)=O + [CH2]C(=O)N=[N+]=[N-]", "bond_dissociation_enthalpy_kcal_per_mol": 85.3}
{"substituent": "acetamido", "molecule": "CC(=O)NCCCS(C)(=O)=O", "product": "[CH2]NC(C)=O + [CH2]CS(C)(=O)=O", "bond_dissociation_enthalpy_kcal_per_mol": 85.3}
{"substituent": "acetyl", "molecule": "CC(=O)CCCS(C)(=O)=O", "product": "[CH2]C(C)=O + [CH2]CS(C)(=O)=O", "bond_dissociation_enthalpy_kcal_per_mol": 85.7}
{"substituent": "cyclopropyl", "molecule": "CS(=O)(=O)CCCC1CC1", "product": "[CH2]CS(C)(=O)=O + [CH2]C1CC1", "bond_dissociation_enthalpy_kcal_per_mol": 86.0}
{"substituent": "carboxy", "molecule": "CS(=O)(=O)CCCC(=O)O", "product": "[CH2]CS(C)(=O)=O + [CH2]C(=O)O", "bond_dissociation_enthalpy_kcal_per_mol": 86.1}
{"substituent": "methoxy", "molecule": "COCCCS(C)(=O)=O", "product": "[CH2]OC + [CH2]CS(C)(=O)=O", "bond_dissociation_enthalpy_kcal_per_mol": 86.4}
{"substituent": "methoxycarbonyl", "molecule": "COC(=O)CCCS(C)(=O)=O", "product": "[CH2]C(=O)OC + [CH2]CS(C)(=O)=O", "bond_dissociation_enthalpy_kcal_per_mol": 86.5}
{"substituent": "chloro", "molecule": "CS(=O)(=O)CCCCl", "product": "[CH2]CS(C)(=O)=O + [CH2]Cl", "bond_dissociation_enthalpy_kcal_per_mol": 87.9}
{"substituent": "hydroxy", "molecule": "CS(=O)(=O)CCCO", "product": "[CH2]CS(C)(=O)=O + [CH2]O", "bond_dissociation_enthalpy_kcal_per_mol": 87.9}
{"substituent": "methyl", "molecule": "CCCCS(C)(=O)=O", "product": "[CH2]C + [CH2]CS(C)(=O)=O", "bond_dissociation_enthalpy_kcal_per_mol": 88.1}
{"substituent": "isopropyl", "molecule": "CC(C)CCCS(C)(=O)=O", "product": "[CH2]C(C)C + [CH2]CS(C)(=O)=O", "bond_dissociation_enthalpy_kcal_per_mol": 88.4}
{"substituent": "ethyl", "molecule": "CCCCCS(C)(=O)=O", "product": "[CH2]CC + [CH2]CS(C)(=O)=O", "bond_dissociation_enthalpy_kcal_per_mol": 88.5}
{"substituent": "tert-butyl", "molecule": "CC(C)(C)CCCS(C)(=O)=O", "product": "[CH2]C(C)(C)C + [CH2]CS(C)(=O)=O", "bond_dissociation_enthalpy_kcal_per_mol": 88.5}
{"substituent": "carbamoyl", "molecule": "CS(=O)(=O)CCCC(N)=O", "product": "[CH2]CS(C)(=O)=O + [CH2]C(N)=O", "bond_dissociation_enthalpy_kcal_per_mol": 88.5}
{"substituent": "H", "molecule": "CCCS(C)(=O)=O", "product": "[CH3] + [CH2]CS(C)(=O)=O", "bond_dissociation_enthalpy_kcal_per_mol": 88.9}
{"substituent": "2-hydroxyethyl", "molecule": "CS(=O)(=O)CCCCCO", "product": "[CH2]CS(C)(=O)=O + [CH2]CCO", "bond_dissociation_enthalpy_kcal_per_mol": 89.1}
{"substituent": "chloromethyl", "molecule": "CS(=O)(=O)CCCCCl", "product": "[CH2]CS(C)(=O)=O + [CH2]CCl", "bond_dissociation_enthalpy_kcal_per_mol": 89.2}
{"substituent": "nitro", "molecule": "CS(=O)(=O)CCC[N+](=O)[O-]", "product": "[CH2]CS(C)(=O)=O + [CH2][N+](=O)[O-]", "bond_dissociation_enthalpy_kcal_per_mol": 89.2}
{"substituent": "aminomethyl", "molecule": "CS(=O)(=O)CCCCN", "product": "[CH2]CS(C)(=O)=O + [CH2]CN", "bond_dissociation_enthalpy_kcal_per_mol": 89.2}
{"substituent": "benzyl", "molecule": "CS(=O)(=O)CCCCc1ccccc1", "product": "[CH2]CS(C)(=O)=O + [CH2]Cc1ccccc1", "bond_dissociation_enthalpy_kcal_per_mol": 89.6}
{"substituent": "dimethoxyphosphoryl", "molecule": "COP(=O)(CCCS(C)(=O)=O)OC", "product": "[CH2]P(=O)(OC)OC + [CH2]CS(C)(=O)=O", "bond_dissociation_enthalpy_kcal_per_mol": 89.9}
{"substituent": "propargyl", "molecule": "C#CCCCCS(C)(=O)=O", "product": "C#CC[CH2] + [CH2]CS(C)(=O)=O", "bond_dissociation_enthalpy_kcal_per_mol": 90.1}
{"substituent": "cyanomethyl", "molecule": "CS(=O)(=O)CCCCC#N", "product": "[CH2]CS(C)(=O)=O + [CH2]CC#N", "bond_dissociation_enthalpy_kcal_per_mol": 90.9}
{"substituent": "hydroxymethyl", "molecule": "CS(=O)(=O)CCCCO", "product": "[CH2]CS(C)(=O)=O + [CH2]CO", "bond_dissociation_enthalpy_kcal_per_mol": 91.0}
{"substituent": "fluoro", "molecule": "CS(=O)(=O)CCCF", "product": "[CH2]CS(C)(=O)=O + [CH2]F", "bond_dissociation_enthalpy_kcal_per_mol": 91.1}
{"substituent": "trifluoromethyl", "molecule": "CS(=O)(=O)CCCC(F)(F)F", "product": "[CH2]CS(C)(=O)=O + [CH2]C(F)(F)F", "bond_dissociation_enthalpy_kcal_per_mol": 91.2}
{"substituent": "phosphono", "molecule": "CS(=O)(=O)CCCP(=O)(O)O", "product": "[CH2]CS(C)(=O)=O + [CH2]P(=O)(O)O", "bond_dissociation_enthalpy_kcal_per_mol": 92.7}
{"substituent": "methylsulfonyl", "molecule": "CS(=O)(=O)CCCS(C)(=O)=O", "product": "[CH2]S(C)(=O)=O + [CH2]CS(C)(=O)=O", "bond_dissociation_enthalpy_kcal_per_mol": 92.9}

{"substituent": "methoxy", "molecule": "COCNC(=O)OCC(C)(C)C", "product": "COCNC([O])=O + [CH2]C(C)(C)C", "bond_dissociation_enthalpy_kcal_per_mol": 89.4}
{"substituent": "aminomethyl", "molecule": "CC(C)(C)COC(=O)NCCN", "product": "[CH2]C(C)(C)C + NCCNC([O])=O", "bond_dissociation_enthalpy_kcal_per_mol": 89.7}
{"substituent": "dimethylamino", "molecule": "CN(C)CNC(=O)OCC(C)(C)C", "product": "CN(C)CNC([O])=O + [CH2]C(C)(C)C", "bond_dissociation_enthalpy_kcal_per_mol": 89.9}
{"substituent": "tert-butyl", "molecule": "CC(C)(C)CNC(=O)OCC(C)(C)C", "product": "CC(C)(C)CNC([O])=O + [CH2]C(C)(C)C", "bond_dissociation_enthalpy_kcal_per_mol": 90.2}
{"substituent": "ethyl", "molecule": "CCCNC(=O)OCC(C)(C)C", "product": "CCCNC([O])=O + [CH2]C(C)(C)C", "bond_dissociation_enthalpy_kcal_per_mol": 90.3}
{"substituent": "H", "molecule": "CNC(=O)OCC(C)(C)C", "product": "CNC([O])=O + [CH2]C(C)(C)C", "bond_dissociation_enthalpy_kcal_per_mol": 90.3}
{"substituent": "isopropyl", "molecule": "CC(C)CNC(=O)OCC(C)(C)C", "product": "CC(C)CNC([O])=O + [CH2]C(C)(C)C", "bond_dissociation_enthalpy_kcal_per_mol": 90.4}
{"substituent": "methyl", "molecule": "CCNC(=O)OCC(C)(C)C", "product": "CCNC([O])=O + [CH2]C(C)(C)C", "bond_dissociation_enthalpy_kcal_per_mol": 90.4}
{"substituent": "cyclopropyl", "molecule": "CC(C)(C)COC(=O)NCC1CC1", "product": "[CH2]C(C)(C)C + [O]C(=O)NCC1CC1", "bond_dissociation_enthalpy_kcal_per_mol": 90.5}
{"substituent": "vinyl", "molecule": "C=CCNC(=O)OCC(C)(C)C", "product": "C=CCNC([O])=O + [CH2]C(C)(C)C", "bond_dissociation_enthalpy_kcal_per_mol": 90.6}
{"substituent": "phenyl", "molecule": "CC(C)(C)COC(=O)NCc1ccccc1", "product": "[CH2]C(C)(C)C + [O]C(=O)NCc1ccccc1", "bond_dissociation_enthalpy_kcal_per_mol": 90.7}
{"substituent": "acetyl", "molecule": "CC(=O)CNC(=O)OCC(C)(C)C", "product": "CC(=O)CNC([O])=O + [CH2]C(C)(C)C", "bond_dissociation_enthalpy_kcal_per_mol": 90.8}
{"substituent": "benzyl", "molecule": "CC(C)(C)COC(=O)NCCc1ccccc1", "product": "[CH2]C(C)(C)C + [O]C(=O)NCCc1ccccc1", "bond_dissociation_enthalpy_kcal_per_mol": 90.9}
{"substituent": "amino", "molecule": "CC(C)(C)COC(=O)NCN", "product": "[CH2]C(C)(C)C + NCNC([O])=O", "bond_dissociation_enthalpy_kcal_per_mol": 91.1}
{"substituent": "methoxycarbonyl", "molecule": "COC(=O)CNC(=O)OCC(C)(C)C", "product": "COC(=O)CNC([O])=O + [CH2]C(C)(C)C", "bond_dissociation_enthalpy_kcal_per_mol": 91.1}
{"substituent": "hydroxymethyl", "molecule": "CC(C)(C)COC(=O)NCCO", "product": "[CH2]C(C)(C)C + [O]C(=O)NCCO", "bond_dissociation_enthalpy_kcal_per_mol": 91.1}
{"substituent": "ethynyl", "molecule": "C#CCNC(=O)OCC(C)(C)C", "product": "C#CCNC([O])=O + [CH2]C(C)(C)C", "bond_dissociation_enthalpy_kcal_per_mol": 91.2}
{"substituent": "formyl", "molecule": "CC(C)(C)COC(=O)NCC=O", "product": "[CH2]C(C)(C)C + [O]C(=O)NCC=O", "bond_dissociation_enthalpy_kcal_per_mol": 91.2}
{"substituent": "methylthio", "molecule": "CSCNC(=O)OCC(C)(C)C", "product": "CSCNC([O])=O + [CH2]C(C)(C)C", "bond_dissociation_enthalpy_kcal_per_mol": 91.2}
{"substituent": "carboxy", "molecule": "CC(C)(C)COC(=O)NCC(=O)O", "product": "[CH2]C(C)(C)C + [O]C(=O)NCC(=O)O", "bond_dissociation_enthalpy_kcal_per_mol": 91.4}
{"substituent": "carbamoyl", "molecule": "CC(C)(C)COC(=O)NCC(N)=O", "product": "[CH2]C(C)(C)C + NC(=O)CNC([O])=O", "bond_dissociation_enthalpy_kcal_per_mol": 91.5}
{"substituent": "acetoxy", "molecule": "CC(=O)OCNC(=O)OCC(C)(C)C", "product": "CC(=O)OCNC([O])=O + [CH2]C(C)(C)C", "bond_dissociation_enthalpy_kcal_per_mol": 91.5}
{"substituent": "acetamido", "molecule": "CC(=O)NCNC(=O)OCC(C)(C)C", "product": "CC(=O)NCNC([O])=O + [CH2]C(C)(C)C", "bond_dissociation_enthalpy_kcal_per_mol": 91.7}
{"substituent": "mercapto", "molecule": "CC(C)(C)COC(=O)NCS", "product": "[CH2]C(C)(C)C + [O]C(=O)NCS", "bond_dissociation_enthalpy_kcal_per_mol": 92.0}
{"substituent": "fluoro", "molecule": "CC(C)(C)COC(=O)NCF", "product": "[CH2]C(C)(C)C + [O]C(=O)NCF", "bond_dissociation_enthalpy_kcal_per_mol": 92.0}
{"substituent": "hydroxy", "molecule": "CC(C)(C)COC(=O)NCO", "product": "[CH2]C(C)(C)C + [O]C(=O)NCO", "bond_dissociation_enthalpy_kcal_per_mol": 92.1}
{"substituent": "trifluoromethyl", "molecule": "CC(C)(C)COC(=O)NCC(F)(F)F", "product": "[CH2]C(C)(C)C + [O]C(=O)NCC(F)(F)F", "bond_dissociation_enthalpy_kcal_per_mol": 92.4}
{"substituent": "chloro", "molecule": "CC(C)(C)COC(=O)NCCl", "product": "[CH2]C(C)(C)C + [O]C(=O)NCCl", "bond_dissociation_enthalpy_kcal_per_mol": 92.4}
{"substituent": "bromo", "molecule": "CC(C)(C)COC(=O)NCBr", "product": "[CH2]C(C)(C)C + [O]C(=O)NCBr", "bond_dissociation_enthalpy_kcal_per_mol": 92.6}
{"substituent": "cyano", "molecule": "CC(C)(C)COC(=O)NCC#N", "product": "[CH2]C(C)(C)C + N#CCNC([O])=O", "bond_dissociation_enthalpy_kcal_per_mol": 93.0}
{"substituent": "methylsulfonyl", "molecule": "CC(C)(C)COC(=O)NCS(C)(=O)=O", "product": "[CH2]C(C)(C)C + CS(=O)(=O)CNC([O])=O", "bond_dissociation_enthalpy_kcal_per_mol": 93.1}
{"substituent": "nitro", "molecule": "CC(C)(C)COC(=O)NC[N+](=O)[O-]", "product": "[CH2]C(C)(C)C + [O]C(=O)NC[N+](=O)[O-]", "bond_dissociation_enthalpy_kcal_per_mol": 94.2}

Deprotonation enthalpy

{"substituent": "difluoromethyl", "molecule": "N#CNC(=O)NC(F)F", "product": "N#C[N-]C(=O)NC(F)F", "deprotonation_enthalpy_kcal_per_mol": 317.2}
{"substituent": "acetamido", "molecule": "CC(=O)NNC(=O)NC#N", "product": "CC(=O)NNC(=O)[N-]C#N", "deprotonation_enthalpy_kcal_per_mol": 317.6}
{"substituent": "dihydroxyboryl", "molecule": "N#CNC(=O)NB(O)O", "product": "N#C[N-]C(=O)NB(O)O", "deprotonation_enthalpy_kcal_per_mol": 319.1}
{"substituent": "fluoromethyl", "molecule": "N#CNC(=O)NCF", "product": "N#C[N-]C(=O)NCF", "deprotonation_enthalpy_kcal_per_mol": 322.9}
{"substituent": "mercapto", "molecule": "N#CNC(=O)NS", "product": "N#C[N-]C(=O)NS", "deprotonation_enthalpy_kcal_per_mol": 322.9}
{"substituent": "H", "molecule": "N#CNC(N)=O", "product": "N#C[N-]C(N)=O", "deprotonation_enthalpy_kcal_per_mol": 329.3}